Geometry, calculated (isolated molecules, Å, at the energy minimum)

Nc1ccc(/C=C\C=C\F)cc1, C10H10FN

22
Nc1ccc(/C=C\C=C\F)cc1
H 4.8665 -0.1987 -0.0670
C 4.0486 0.4485 0.2147
C -2.5548 0.7078 0.0239
H 0.5865 0.9390 -1.2275
H -1.4721 2.2510 -1.0030
C -0.1749 -0.7966 -0.2162
H -1.2948 -2.3558 0.7432
H 3.0963 -1.9430 -0.3142
C -1.3229 -1.3403 0.3693
C -0.2611 0.5075 -0.7136
C -2.4901 -0.6046 0.4973
C 2.3158 -1.2039 -0.1757
H 0.8805 -2.6668 -0.5115
C 1.0409 -1.6123 -0.3187
H -3.3615 -1.0489 0.9609
N -3.7446 1.4333 0.0968
F 4.4614 1.6665 0.5969
C 2.7570 0.1257 0.2012
C -1.4274 1.2489 -0.5963
H -3.6216 2.4318 0.0938
H 2.0344 0.8683 0.5097
H -4.3623 1.1427 0.8359

Rotational constants (GHz): 2.003, 0.408, 0.353

O=C(O)CNc1nncnc1CCO, C7H10N4O3

24
O=C(O)CNc1nncnc1CCO
C 1.2948 -1.8596 -0.3633
H -1.2257 -2.1605 3.3418
O -1.5707 1.3324 -1.1098
H 1.5606 -2.8768 -0.0788
H -2.6020 3.3380 -0.7592
H 0.9298 2.9569 -0.6902
H -0.4623 -2.4131 -1.4911
H 2.2151 -1.2989 -0.5393
C 0.4899 -1.9079 -1.6644
C -0.7658 -1.5060 2.6167
H 1.1308 0.6242 -0.8360
C -1.0771 2.2844 -0.5552
N -0.9897 -0.2182 2.7712
H 0.3191 2.8208 0.9576
C 0.3283 0.1330 0.9264
H -0.5161 -0.2222 -1.8788
H 1.0498 -2.4861 -2.3971
N 0.9330 1.0295 0.0696
N -0.0374 -2.0836 1.6405
O 0.2873 -0.6238 -2.2336
C 0.5232 -1.2678 0.7756
N -0.4336 0.6248 1.8907
C 0.3390 2.3388 -0.0151
O -1.7205 3.4417 -0.3782

Rotational constants (GHz): 0.929, 0.630, 0.442

C/N=C(\COC)C1CC1, C7H13NO

22
C/N=C(\COC)C1CC1
H -2.0180 1.8697 -0.9030
C 0.9335 -2.2706 0.7964
H 0.6780 -3.2591 1.1656
C -1.3789 -0.0213 0.0190
C 0.0239 0.4547 0.1357
H -1.2505 -0.0948 -2.1746
C -2.3996 0.9094 -0.5916
C -1.9362 -0.2800 -1.3614
H -2.6103 -1.1148 -1.4777
H 1.9922 2.3553 0.2311
H -1.7111 -0.6720 0.8127
H 0.4719 -2.1212 -0.1837
H 2.0201 -2.1943 0.6903
N 0.4895 1.2339 -0.7578
H 2.0789 2.3231 -1.5278
H 1.8532 0.0835 1.2243
H 2.5843 0.9115 -0.6009
C 1.8556 1.7245 -0.6496
H -3.3938 0.8965 -0.1722
O 0.4550 -1.3366 1.7422
C 0.7744 -0.0149 1.3704
H 0.4879 0.6173 2.2126

Rotational constants (GHz): 1.840, 1.383, 0.942

C=C[C@H](CCl)OC(=O)CN(C)C, C8H14ClNO2

26
C=C[C@H](CCl)OC(=O)CN(C)C
C -2.4281 -1.4286 -0.5009
H 1.0960 2.3995 -2.1568
H -3.2745 -0.7525 -0.5499
H 3.0100 1.4730 1.4134
H -0.1385 2.2409 -0.1333
C 1.9392 1.8511 -1.7370
O -0.9914 0.0068 0.7717
H 3.9654 1.7491 -0.0427
C -1.5555 -1.3155 0.7095
C 0.6492 1.6192 0.2976
Cl -1.3059 -1.4927 3.4142
H -0.7465 -2.0419 0.6619
H -2.8336 -2.3567 -2.3474
C 0.1976 0.1739 0.1527
H -2.8745 -2.4511 1.9540
N 1.9142 1.9668 -0.2891
C -2.1883 -2.2934 -1.4836
H 2.8557 2.3072 -2.1090
H 0.6671 1.8391 1.3669
C -2.3575 -1.4965 1.9776
H -3.0761 -0.6902 2.0988
H 1.8961 0.8152 -2.0897
C 3.0460 1.3053 0.3373
O 0.7886 -0.7050 -0.4169
H -1.3297 -2.9500 -1.4483
H 3.0751 0.2268 0.1490

Rotational constants (GHz): 1.125, 0.447, 0.352